## Bonds broken and formed, computed (gas phase, 298.15 K, bond dissociation enthalpies in kcal/mol, from a machine-learned potential, ±0.4 kcal/mol)

CSC1CCN1 + hydrogen bromide, Br -> BrC1CCN1 + methanethiol, CS: ΔH 1.8 kcal/mol
  broken: C-S in CSC1CCN1 72.1, Br-H in hydrogen bromide, Br 87.2
  formed: C-Br in BrC1CCN1 71.4, S-H in methanethiol, CS 86.1